Computed electron affinities of radicals (isolated molecules, 298.15 K, machine-learned potential, ±0.6 kcal/mol):

radical: anion; electron affinity (kcal/mol)
[NH]C=CC=Cc1ccncc1: [NH-]C=CC=Cc1ccncc1; 49.4
N#CC1=C[N]c2cc(C=O)ccc21: N#Cc1c[n-]c2cc(C=O)ccc12; 85.7
[CH2]C(=O)C(NC(=O)c1ccccc1)C1CC1: [CH2-]C(=O)C(NC(=O)c1ccccc1)C1CC1; 56.6
CC(=O)[C](NC(=O)c1ccccc1)C1CC1: CC(=O)[C-](NC(=O)c1ccccc1)C1CC1; 43.6
CC(=O)C([N]C(=O)c1ccccc1)C1CC1: CC(=O)C([N-]C(=O)c1ccccc1)C1CC1; 77.3
COC(C)[N]C(=O)c1ccccc1: COC(C)[N-]C(=O)c1ccccc1; 72.1